Tautomeric equilibria, calculated (isolated molecules, 298.15 K, ±0.4 kcal/mol)

tautomer A: tautomer B | ΔH (A to B) (kcal/mol) | ΔG (A to B) (kcal/mol)
- N#CCCC(Cl)=[N+]([O-])O: N#CCCC(Cl)[N+](=O)[O-] | -11.3 | -11.3
- NC(O)=CCC(F)Cl: NC(=O)CCC(F)Cl | -22.5 | -22.9
- N=C(O)CCC(F)Cl: NC(=O)CCC(F)Cl | -12.6 | -13.2